Reaction thermochemistry, computed (isolated molecules, 298.15 K, machine-learned potential, ±3 kJ/mol)

reaction	heat of reaction (kJ/mol)
O=C(O)C1CNCCO1 + methane, C = CC1CNCCO1 + formic acid, O=CO	22
O=C(O)C1CNCCO1 = C1COCCN1 + carbon dioxide, O=C=O	-25
O=C(O)C1CNCCO1 + methylamine, CN = CNC(=O)C1CNCCO1 + water, O	-42
O=C(O)C1CNCCO1 + methanol, CO = COC(=O)C1CNCCO1 + water, O	-15
O=C(O)C1CNCCO1 + chlorine, ClCl = O=C(O)C1CNCC(Cl)O1 + hydrogen chloride, Cl	-136
O=C(O)C1CNCCO1 + chlorine, ClCl = O=C(O)C1(Cl)CNCCO1 + hydrogen chloride, Cl	-131
O=C(O)N1CCOC(Br)C1 = O=C(O)N1C=COCC1 + hydrogen bromide, Br	55
O=C(O)N1CCOC(Br)C1 + methanol, CO = COC(=O)N1CCOC(Br)C1 + water, O	-19
O=C(O)N1CCOC(Br)C1 + hydrogen chloride, Cl = O=C(O)N1CCOC(Cl)C1 + hydrogen bromide, Br	7
O=C(O)N1CCOC(Br)C1 + ammonia, N = NC1CN(C(=O)O)CCO1 + hydrogen bromide, Br	-2
O=C(O)N1CCOC(Br)C1 + chlorine, ClCl = O=C(O)N1CCOC(Br)C1Cl + hydrogen chloride, Cl	-128
O=C(O)N1CCOC(Br)C1 + chlorine, ClCl = O=C(O)N1CC(Br)OCC1Cl + hydrogen chloride, Cl	-128
O=C(O)N1CCOC(Br)C1 + methylamine, CN = CNC(=O)N1CCOC(Br)C1 + water, O	-12
O=C(O)N1CCOC(C(F)(F)F)C1 + methanol, CO = COC(=O)N1CCOC(C(F)(F)F)C1 + water, O	-18
O=C(O)N1CCOC(C(F)(F)F)C1 + chlorine, ClCl = O=C(O)N1CC(Cl)OC(C(F)(F)F)C1 + hydrogen chloride, Cl	-133
O=C(O)N1CCOC(C(F)(F)F)C1 + chlorine, ClCl = O=C(O)N1CCOC(Cl)(C(F)(F)F)C1 + hydrogen chloride, Cl	-123
O=C(O)N1CCOC(C(F)(F)F)C1 + methylamine, CN = CNC(=O)N1CCOC(C(F)(F)F)C1 + water, O	-13
O=C(O)N1CCOC(C(F)(F)F)C1 + methane, C = CC1CN(C(=O)O)CCO1 + fluoroform, FC(F)F	13
O=C(O)N1CCOC(C2CC2)C1 + methanol, CO = COC(=O)N1CCOC(C2CC2)C1 + water, O	-17
O=C(O)N1CCOC(C2CC2)C1 + hydrogen, [H][H] = CC(C)C1CN(C(=O)O)CCO1	-156
O=C(O)N1CCOC(C2CC2)C1 + chlorine, ClCl = O=C(O)N1CCOC(C2CC2)C1Cl + hydrogen chloride, Cl	-130
O=C(O)N1CCOC(C2CC2)C1 + methylamine, CN = CNC(=O)N1CCOC(C2CC2)C1 + water, O	-11
O=C(O)N1CCOC(C2CC2)C1 + hydrogen, [H][H] = CCCC1CN(C(=O)O)CCO1	-152
O=C(O)N1CCOC(C2CC2)C1 + chlorine, ClCl = O=C(O)N1CC(C2CC2)OCC1Cl + hydrogen chloride, Cl	-130
O=C(O)N1CCOC(Cc2ccccc2)C1 + chlorine, ClCl = O=C(O)N1CCOC(Cc2ccccc2)C1Cl + hydrogen chloride, Cl	-133
O=C(O)N1CCOC(Cc2ccccc2)C1 + nitric acid, O[N+](=O)[O-] = O=C(O)N1CCOC(Cc2ccc([N+](=O)[O-])cc2)C1 + water, O	-128
O=C(O)N1CCOC(Cc2ccccc2)C1 + methane, C = CC1CN(C(=O)O)CCO1 + toluene, Cc1ccccc1	12
O=C(O)N1CCOC(Cc2ccccc2)C1 + methanol, CO = COC(=O)N1CCOC(Cc2ccccc2)C1 + water, O	-17
O=C(O)N1CCOC(Cc2ccccc2)C1 + chlorine, ClCl = O=C(O)N1CCOC(Cc2cccc(Cl)c2)C1 + hydrogen chloride, Cl	-123
O=C(O)N1CCOC(Cc2ccccc2)C1 + chlorine, ClCl = O=C(O)N1CC(Cc2ccccc2)OCC1Cl + hydrogen chloride, Cl	-123
O=C(O)N1CCOC(Cc2ccccc2)C1 + nitric acid, O[N+](=O)[O-] = O=C(O)N1CCOC(Cc2cccc([N+](=O)[O-])c2)C1 + water, O	-128
O=C(O)N1CCOC(Cc2ccccc2)C1 + methylamine, CN = CNC(=O)N1CCOC(Cc2ccccc2)C1 + water, O	-14
O=C(O)N1CCOC(Cl)C1 + chlorine, ClCl = O=C(O)N1CC(Cl)OCC1Cl + hydrogen chloride, Cl	-117
O=C(O)N1CCOC(Cl)C1 + methylamine, CN = CNC(=O)N1CCOC(Cl)C1 + water, O	-16
O=C(O)N1CCOC(Cl)C1 = O=C(O)N1C=COCC1 + hydrogen chloride, Cl	48
O=C(O)N1CCOC(Cl)C1 + water, O = O=C(O)N1CCOC(O)C1 + hydrogen chloride, Cl	3
O=C(O)N1CCOC(Cl)C1 + chlorine, ClCl = O=C(O)N1CC(Cl)OC(Cl)C1 + hydrogen chloride, Cl	-123
O=C(O)N1CCOC(Cl)C1 + methanol, CO = COC(=O)N1CCOC(Cl)C1 + water, O	-16
O=C(O)N1CCOCC1 + chlorine, ClCl = O=C(O)N1CCOCC1Cl + hydrogen chloride, Cl	-130
O=C(O)N1CCOCC1 + chlorine, ClCl = O=C(O)N1CCOC(Cl)C1 + hydrogen chloride, Cl	-136
O=C(O)N1CCOCC1 + methanol, CO = COC(=O)N1CCOCC1 + water, O	-17
O=C(O)N1CCOCC1 + methylamine, CN = CNC(=O)N1CCOCC1 + water, O	-12
O=CC1CN(C(=O)O)CCO1 + hydrogen cyanide, C#N = N#CC(O)C1CN(C(=O)O)CCO1	-66
O=CC1CN(C(=O)O)CCO1 + hydroxylamine, NO = O=C(O)N1CCOC(C=NO)C1 + water, O	-58
O=CC1CN(C(=O)O)CCO1 + methylamine, CN = CN=CC1CN(C(=O)O)CCO1 + water, O	-26
O=CC1CN(C(=O)O)CCO1 + water, O = O=C(O)N1CCOC(C(O)O)C1	-40
O=CC1CN(C(=O)O)CCO1 + chlorine, ClCl = O=CC1CN(C(=O)O)C(Cl)CO1 + hydrogen chloride, Cl	-123
O=CC1CN(C(=O)O)CCO1 + hydrogen, [H][H] = O=C(O)N1CCOC(CO)C1	-88
O=CC1CN(C(=O)O)CCO1 + methanol, CO = COC(=O)N1CCOC(C=O)C1 + water, O	-18
O=CC1CN(C(=O)O)CCO1 + methanol, CO = COC(O)C1CN(C(=O)O)CCO1	-57
O=CC1CN(C(F)(F)F)CCO1 + hydrogen, [H][H] = OCC1CN(C(F)(F)F)CCO1	-87
O=CC1CN(C(F)(F)F)CCO1 + hydrogen cyanide, C#N = N#CC(O)C1CN(C(F)(F)F)CCO1	-64
O=CC1CN(C(F)(F)F)CCO1 + hydrogen peroxide, OO = O=C(O)C1CN(C(F)(F)F)CCO1 + water, O	-366
O=CC1CN(C(F)(F)F)CCO1 + chlorine, ClCl = O=CC1CN(C(F)(F)F)C(Cl)CO1 + hydrogen chloride, Cl	-124
O=CC1CN(C(F)(F)F)CCO1 + chlorine, ClCl = O=CC1(Cl)CN(C(F)(F)F)CCO1 + hydrogen chloride, Cl	-131
O=CC1CN(C(F)(F)F)CCO1 + methylamine, CN = CN=CC1CN(C(F)(F)F)CCO1 + water, O	-28
O=CC1CN(C(F)(F)F)CCO1 + hydroxylamine, NO = ON=CC1CN(C(F)(F)F)CCO1 + water, O	-58
O=CC1CN(C(F)(F)F)CCO1 + methane, C = formaldehyde, C=O + CC1CN(C(F)(F)F)CCO1	27
O=CC1CN(C=O)CCO1 + hydrogen cyanide, C#N = N#CC(O)C1CN(C=O)CCO1	-65
O=CC1CN(C=O)CCO1 + methylamine, CN = CN=CC1CN(C=O)CCO1 + water, O	-29
O=CC1CN(C=O)CCO1 + water, O = O=CN1CCOC(C(O)O)C1	-39
O=CC1CN(C=O)CCO1 + hydroxylamine, NO = O=CN1CCOC(C=NO)C1 + water, O	-58
O=CC1CN(C=O)CCO1 + methanol, CO = COC(O)C1CN(C=O)CCO1	-60
O=CC1CN(C=O)CCO1 + chlorine, ClCl = O=CN1CCOC(Cl)(C=O)C1 + hydrogen chloride, Cl	-137
O=CC1CN(C=O)CCO1 + hydrogen peroxide, OO = O=CN1CCOC(C(=O)O)C1 + water, O	-367
O=CC1CN(C=O)CCO1 + hydrogen peroxide, OO = O=CC1CN(C(=O)O)CCO1 + water, O	-344
O=CC1CN(CO)CCO1 + water, O = OCN1CCOC(C(O)O)C1	-38
O=CC1CN(CO)CCO1 + hydrogen, [H][H] = OCC1CN(CO)CCO1	-85
O=CC1CN(CO)CCO1 + hydroxylamine, NO = OCN1CCOC(C=NO)C1 + water, O	-56
O=CC1CN(CO)CCO1 + chlorine, ClCl = O=CC1CN(CO)C(Cl)CO1 + hydrogen chloride, Cl	-127
O=CC1CN(CO)CCO1 = O=CC1CN(C=O)CCO1 + hydrogen, [H][H]	11
O=CC1CN(CO)CCO1 + chlorine, ClCl = O=CC1(Cl)CN(CO)CCO1 + hydrogen chloride, Cl	-135
O=CC1CN(CO)CCO1 + methanol, CO = COC(O)C1CN(CO)CCO1	-57
O=CC1CN(CO)CCO1 + methane, C = formaldehyde, C=O + CC1CN(CO)CCO1	30
O=CC1CN(F)CCO1 + hydrogen cyanide, C#N = N#CC(O)C1CN(F)CCO1	-65
O=CC1CN(F)CCO1 + hydrogen, [H][H] = OCC1CN(F)CCO1	-88
O=CC1CN(F)CCO1 + chlorine, ClCl = O=CC1(Cl)CN(F)CCO1 + hydrogen chloride, Cl	-124
O=CC1CN(F)CCO1 + methanol, CO = COC(O)C1CN(F)CCO1	-60
O=CC1CN(F)CCO1 + hydrogen peroxide, OO = O=C(O)C1CN(F)CCO1 + water, O	-365
O=CC1CN(F)CCO1 + hydroxylamine, NO = ON=CC1CN(F)CCO1 + water, O	-56
O=CC1CN(F)CCO1 + water, O = OC(O)C1CN(F)CCO1	-39
O=CC1CN(F)CCO1 + methane, C = formaldehyde, C=O + CC1CN(F)CCO1	27